## Electron affinities of radicals (calculated, isolated molecules, 298.15 K, ±0.6 kcal/mol)

| radical | anion | electron affinity (kcal/mol) |
| --- | --- | --- |
| Cc1ccc(C=C([O])C[N+](=O)[O-])cc1 | Cc1ccc(C=C([O-])C[N+](=O)[O-])cc1 | 59.6 |
| CCC(C[O])NC(=O)c1ccccc1 | CCC(C[O-])NC(=O)c1ccccc1 | 63.0 |
| CCC(CO)[N]C(=O)c1ccccc1 | CCC(CO)[N-]C(=O)c1ccccc1 | 76.1 |